**Computed molecules in contact (gas phase, best geometry found, against the relaxed molecules far apart, machine-learned potential, ±0.4 kJ/mol)**

| pair | interaction energy (kJ/mol) |
| --- | --- |
| NC(=S)C[SiH3] with CS (methanethiol) | -29 |

18
NC(=S)C[SiH3] and CS, interaction energy -29 kJ/mol
N 0.9745 -0.1454 -0.3098
C -0.3314 -0.4143 -0.4031
S -1.4786 0.3693 0.5015
C -0.6942 -1.5211 -1.3415
Si -1.0807 -3.0967 -0.3749
H 1.3080 0.5314 0.3670
H 1.6424 -0.6529 -0.8615
H 0.1074 -1.7234 -2.0558
H -1.5913 -1.2466 -1.8934
H -2.3412 -2.9518 0.3661
H -1.1887 -4.2127 -1.3359
H 0.0317 -3.3675 0.5566
C 0.7749 3.4397 0.7973
S 1.5407 2.3157 1.9935
H 0.1653 2.8783 0.0942
H 1.5848 3.9372 0.2707
H 0.1675 4.1824 1.3045
H 0.4090 1.6782 2.3244